## Enthalpies of isomers, calculated (isolated molecules, 298.15 K)

### C11H16OS (±0.6 kcal/mol)

isomer: enthalpy above the lowest of these (kcal/mol)
C=C[C@H](S/C=C\[C@H]1CO1)C1CCC1: 77.5
C=C[C@H](S/C=C/C(C)=O)C1CCC1: 46.3
CC(C)(C)/C=C/[C@H](O)c1cccs1: 18.3
C[S@](=O)c1ccc(C(C)(C)C)cc1: 15.1
CC(C)(C)[C@H](O)/C=C/c1cccs1: 13.6
CC(C)(C)[C@H]1CSCc2occc21: 12.4
CS[C@@H]1CC[C@@H](c2ccco2)CC1: 11.4
CSCOc1cccc(C(C)C)c1: 10.0
CC(C)(C)COc1cccc(S)c1: 4.8
CSC[C@H](CO)c1ccc(C)cc1: 4.4
CC(=O)c1c(C(C)(C)C)csc1C: 1.9
CSCC(C)(C)c1cccc(O)c1: 0.0

### C12H17NOS (±0.7 kcal/mol)

c1sc2c(c1OCC1CC1)CCNCC2: 7.4
COc1ccsc1/C=C/C1CCNCC1: 0.0

### C6H7NS (±0.18 kcal/mol)

N#C[C@H]1C[C@@H]1/C=C/S: 1.0
N#C[C@H]1C[C@H]1/C=C/S: 0.4
N#C[C@H]1C[C@@H]1/C=C\S: 0.3
N#C[C@H]1C[C@H]1/C=C\S: 0.0

### C9H14OS (±0.2 kcal/mol)

C=C[C@H](CO)S/C=C/C1CC1: 1.4
C=C[C@H](CO)S/C=C\C1CC1: 0.0

### C10H18N5O3P (±0.3 kcal/mol)

C[P@](CC(C)(C)C)/C(Cc1nnon1)=N\OC(N)=O: 0.2
C[P@](CC(C)(C)C)/C(Cc1nnon1)=N/OC(N)=O: 0.0

### C6H7N3O3S (±0.6 kcal/mol)

CN(C(=O)C[N+](=O)[O-])c1cnsc1: 74.1
CS(=O)(=O)c1ccnc(/C=N/O)n1: 57.9
O=C(O[C@H]1COSC1)c1cn[nH]n1: 43.0
C=CCOc1n[nH]c(SC(=O)O)n1: 21.9
NC(=O)c1ccc(S(N)(=O)=O)nc1: 0.0

### C6H12S (±0.17 kcal/mol)

CC(C)/C=C\CS: 1.5
CC(C)/C=C/CS: 0.0

### C18H21N3O2S (±0.3 kcal/mol)

COc1ccccc1SC[C@H]1CC[C@H](C(=O)Nc2cnccn2)C1: 0.9
COc1ccccc1SC[C@H]1CC[C@@H](C(=O)Nc2cnccn2)C1: 0.0